## Calculated isomers of C16H25NO2S (gas phase, 298.15 K, machine-learned potential, ±0.9 kcal/mol)

isomer: enthalpy above the lowest of these (kcal/mol)
O=C(O[C@H]1CCCCN1)[C@H]1[C@@H]2CC[C@@H]2[C@@H]2SCCC[C@H]21: 0.0
CN(C[C@H](Cc1ccccc1)S(C)(=O)=O)C1CCCC1: 10.3
CCO[C@H]1C[C@@H]2C[C@H](CNc3cccs3)COCC[C@@H]21: 42.4